Geometry (calculated, isolated molecules, Å, at the energy minimum):

18
C5H9NO3
C -1.0077 0.1544 1.7900
H -1.8100 -0.2894 2.3600
H 1.6409 -0.5837 -0.9319
C 0.0076 -0.6778 1.1334
H -1.6124 -0.8003 -1.3642
H -0.0476 -1.7605 1.1675
N -1.0646 -0.0546 0.3350
H 0.2780 1.5167 -0.2305
O -1.2998 -0.4630 -2.2235
H 3.0524 -0.3444 0.1191
H -1.4473 1.8633 -0.3809
O 1.2821 -0.1681 1.0809
O -0.1380 1.3467 -2.8054
C 2.0604 -0.7784 0.0568
H -0.6615 1.1247 2.1233
H 2.1221 -1.8568 0.2144
C -0.6646 0.6854 -1.9554
C -0.6899 1.0861 -0.4886
SMILES: CO[C@H]1C[N@@]1CC(=O)O

14
C3H8N2O
C 0.1583 0.2530 0.5904
C -1.0363 -1.7013 0.8313
H 1.5603 1.8908 0.2404
H -1.0666 -1.8625 -0.2474
N -0.1260 1.3763 -1.4921
C 1.4539 0.8160 0.2135
O 0.1294 -0.9810 1.1923
H -0.8984 0.9422 -1.9879
H 2.3405 0.2223 0.3724
H -0.6516 0.9289 0.8460
H -1.9366 -1.1660 1.1448
H -0.9904 -2.6576 1.3423
H 0.5168 1.6673 -2.2222
N 0.5470 0.2717 -0.8237
SMILES: CO[C@H]1C[N@]1N

16
C4H9NOS
H 2.8318 0.1272 -0.0438
C -0.8035 2.2875 1.3336
S -0.5532 1.3586 -0.1787
C -1.1011 -1.9559 -0.8752
H -1.6896 -2.1754 -1.7601
H -1.6821 -1.3352 -0.1931
H -0.8254 -2.8900 -0.3803
H -1.6194 2.9809 1.1333
H 0.0901 2.8471 1.5948
N 0.7229 0.3569 0.4056
H 1.1075 -1.7600 0.4064
O 0.0618 -1.2676 -1.3184
H 1.7961 0.6042 -1.4883
C 1.8593 0.1359 -0.5145
C 0.8875 -0.9380 -0.2685
H -1.0824 1.6236 2.1472
SMILES: CO[C@H]1C[N@@]1SC

25
C10H10F3NO
F -4.4736 -1.1555 -1.2042
H 4.5693 0.3811 -1.7669
H 2.2613 -0.3956 0.9315
F -4.5750 -1.2741 0.9407
C -2.3644 0.3615 0.7126
N 1.1672 1.2541 0.0675
H -1.4505 -2.2438 -1.2496
C -3.7874 -1.5260 -0.1109
C -0.1571 -0.6483 -0.6431
H 3.5781 -0.9359 -1.1029
H -3.2224 0.7507 1.2408
C 2.3722 0.6261 0.5731
H 0.7035 -1.0334 -1.1728
H 1.2166 1.4578 2.2465
C -2.4723 -0.8193 -0.0120
C -1.3664 -1.3228 -0.6909
C -1.1524 1.0362 0.7647
O 3.5404 0.8821 -0.1003
H 2.8025 0.4136 -1.9756
H 2.1926 2.6974 1.2968
C -0.0417 0.5375 0.0856
F -3.6369 -2.8546 -0.1877
H -1.0645 1.9559 1.3259
C 1.7427 1.7170 1.3361
C 3.6184 0.1382 -1.3050
SMILES: CO[C@H]1CN1c1ccc(C(F)(F)F)cc1

22
C9H11NO
N -0.9076 -0.5386 0.4942
C 0.8415 -1.0049 -2.7392
C 1.4245 0.2447 -2.9150
C -1.2070 1.5282 2.6683
H -0.3664 -2.2500 -1.4666
C 0.5021 0.9555 -0.8012
H 0.1257 -2.4065 0.9825
H -1.5831 -2.2318 1.6458
C -0.0824 -0.2994 -0.6259
C 1.2518 1.2220 -1.9394
H -1.8367 1.8865 3.4760
H 0.9683 -1.7718 -3.4904
O -1.1212 0.1198 2.8014
H -1.6530 1.7934 1.7081
H 2.0061 0.4557 -3.8004
H 0.3592 1.7174 -0.0466
H 0.7172 -0.1423 1.8593
H -0.2180 1.9885 2.7494
C -0.6839 -1.7548 1.2863
C -0.3319 -0.4286 1.8188
H 1.7015 2.1970 -2.0649
C 0.0931 -1.2801 -1.6003
SMILES: CO[C@H]1CN1c1ccccc1